**Calculated conformers (isolated molecules, atoms numbered as in the SMILES, hydrogens last, ±0.1 kcal/mol)**

C#CCc1cccc(COC)c1

{"conformer": "1", "shape": "C2-C3-C4-C5 -93°; C7-C8-C9-O10 48°; C8-C9-O10-C11 68°", "energy_above_the_lowest_kcal_per_mol": 0.00}
{"conformer": "2", "shape": "C2-C3-C4-C5 -87°; C7-C8-C9-O10 -131°; C8-C9-O10-C11 68°", "energy_above_the_lowest_kcal_per_mol": 0.04}
{"conformer": "3", "shape": "C2-C3-C4-C5 -96°; C7-C8-C9-O10 -47°; C8-C9-O10-C11 -68°", "energy_above_the_lowest_kcal_per_mol": 0.06}
{"conformer": "4", "shape": "C2-C3-C4-C5 -86°; C7-C8-C9-O10 -143°; C8-C9-O10-C11 -178°", "energy_above_the_lowest_kcal_per_mol": 0.55}
{"conformer": "5", "shape": "C2-C3-C4-C5 -94°; C7-C8-C9-O10 -37°; C8-C9-O10-C11 177°", "energy_above_the_lowest_kcal_per_mol": 0.62}

N#CCNC(=O)NB(O)O

{"conformer": "1", "shape": "C2-C3-N4-C5 -97°; C3-N4-C5-O6 -9°; N4-C5-N7-B8 -5°; C5-N7-B8-O9 -178°; N7-B8-O9-H15 1°; hydrogen bond N4-H···O10 1.95 Å", "energy_above_the_lowest_kcal_per_mol": 0.00}
{"conformer": "2", "shape": "C2-C3-N4-C5 -172°; C3-N4-C5-O6 4°; N4-C5-N7-B8 2°; C5-N7-B8-O9 0°; N7-B8-O9-H15 -180°; hydrogen bond N4-H···O9 1.96 Å", "energy_above_the_lowest_kcal_per_mol": 0.50}
{"conformer": "3", "shape": "C2-C3-N4-C5 -98°; C3-N4-C5-O6 -10°; N4-C5-N7-B8 -6°; C5-N7-B8-O9 1°; N7-B8-O9-H15 -178°; hydrogen bond N4-H···O9 1.97 Å", "energy_above_the_lowest_kcal_per_mol": 1.60}
{"conformer": "4", "shape": "C2-C3-N4-C5 169°; C3-N4-C5-O6 -4°; N4-C5-N7-B8 -2°; C5-N7-B8-O9 180°; N7-B8-O9-H15 179°; hydrogen bond N4-H···O10 1.98 Å", "energy_above_the_lowest_kcal_per_mol": 1.96}

16
N#CCNC(=O)NB(O)O conformer 1, 0.00 kcal/mol
N -3.7342 -0.9641 0.5811
C -2.7716 -0.5836 1.0954
C -1.5472 -0.0650 1.7309
N -0.4995 0.1968 0.7806
C 0.4672 -0.7435 0.5843
O 0.5886 -1.7321 1.2807
N 1.3512 -0.4940 -0.4641
B 1.3884 0.5371 -1.4545
O 2.3330 0.5756 -2.4389
O 0.4488 1.5305 -1.4289
H -1.1795 -0.8048 2.4377
H -1.8012 0.8432 2.2737
H -0.6130 0.9262 0.0960
H 2.0365 -1.2312 -0.4901
H 2.9661 -0.1406 -2.4328
H 0.5665 2.1493 -2.1511

16
N#CCNC(=O)NB(O)O conformer 2, 0.50 kcal/mol
N 1.7471 -3.6860 -0.1305
C 1.5124 -2.6908 -0.6680
C 1.2223 -1.4190 -1.3326
N 0.4307 -0.5835 -0.4606
C -0.0773 0.5631 -0.9751
O 0.0561 0.8690 -2.1459
N -0.7790 1.3808 -0.0904
B -1.0360 1.2544 1.3107
O -0.5418 0.1734 1.9857
O -1.7574 2.1759 2.0135
H 0.6797 -1.6107 -2.2569
H 2.1650 -0.9419 -1.6053
H 0.3657 -0.7745 0.5255
H -1.1227 2.1830 -0.5923
H -0.7762 0.1906 2.9145
H -2.0887 2.9164 1.5078

16
N#CCNC(=O)NB(O)O conformer 3, 1.60 kcal/mol
N 2.1136 2.7626 1.7037
C 1.2225 2.0441 1.8636
C 0.1149 1.0922 2.0607
N -0.0634 0.2142 0.9355
C -1.0209 0.5147 0.0073
O -1.8539 1.3835 0.1740
N -1.0116 -0.2645 -1.1424
B -0.1222 -1.2720 -1.6185
O 0.9573 -1.6322 -0.8496
O -0.4297 -1.8064 -2.8366
H -0.8087 1.6498 2.1949
H 0.3135 0.5187 2.9639
H 0.6767 -0.4157 0.6757
H -1.7782 -0.0077 -1.7429
H 1.5287 -2.2959 -1.2324
H 0.1615 -2.4853 -3.1570

16
N#CCNC(=O)NB(O)O conformer 4, 1.96 kcal/mol
N 1.3901 -3.7745 0.4003
C 0.4759 -3.0928 0.2160
C -0.6762 -2.2145 0.0024
N -0.2385 -0.8395 -0.0267
C -1.1249 0.1031 -0.4418
O -2.2368 -0.1861 -0.8442
N -0.6880 1.4211 -0.3930
B 0.5329 2.0093 0.0499
O 0.6137 3.3679 -0.0604
O 1.5210 1.1969 0.5491
H -1.4064 -2.3960 0.7929
H -1.1547 -2.4682 -0.9420
H 0.6448 -0.5706 0.3709
H -1.4040 2.0395 -0.7384
H 1.4272 3.7641 0.2467
H 2.3239 1.6402 0.8184

CSCC(=O)O[C@H](C)C[SiH3]

{"conformer": "1", "shape": "C1-S2-C3-C4 70°; S2-C3-C4-O5 -88°; C3-C4-O6-C7 -174°; C4-O6-C7-C8 -83°; O6-C7-C9-Si10 -51°", "energy_above_the_lowest_kcal_per_mol": 0.00}
{"conformer": "2", "shape": "C1-S2-C3-C4 -72°; S2-C3-C4-O5 87°; C3-C4-O6-C7 173°; C4-O6-C7-C8 -79°; O6-C7-C9-Si10 -53°", "energy_above_the_lowest_kcal_per_mol": 0.05}
{"conformer": "3", "shape": "C1-S2-C3-C4 -71°; S2-C3-C4-O5 87°; C3-C4-O6-C7 173°; C4-O6-C7-C8 -80°; O6-C7-C9-Si10 -177°", "energy_above_the_lowest_kcal_per_mol": 0.27}
{"conformer": "4", "shape": "C1-S2-C3-C4 70°; S2-C3-C4-O5 -87°; C3-C4-O6-C7 -174°; C4-O6-C7-C8 -84°; O6-C7-C9-Si10 -174°", "energy_above_the_lowest_kcal_per_mol": 0.43}
{"conformer": "5", "shape": "C1-S2-C3-C4 71°; S2-C3-C4-O5 -85°; C3-C4-O6-C7 -176°; C4-O6-C7-C8 -157°; O6-C7-C9-Si10 56°", "energy_above_the_lowest_kcal_per_mol": 0.65}

O=C(NC1CCCCC1)c1cscn1

{"conformer": "1", "shape": "O1-C2-N3-C4 -3°; C2-N3-C4-C5 -82°; O1-C2-C10-C11 -1°; N3 on C4 equatorial", "energy_above_the_lowest_kcal_per_mol": 0.00}
{"conformer": "2", "shape": "O1-C2-N3-C4 0°; C2-N3-C4-C5 -63°; O1-C2-C10-C11 0°; N3 on C4 equatorial", "energy_above_the_lowest_kcal_per_mol": 1.51}
{"conformer": "3", "shape": "O1-C2-N3-C4 2°; C2-N3-C4-C5 -155°; O1-C2-C10-C11 1°", "energy_above_the_lowest_kcal_per_mol": 6.09}
{"conformer": "4", "shape": "O1-C2-N3-C4 0°; C2-N3-C4-C5 -78°; O1-C2-C10-C11 -1°", "energy_above_the_lowest_kcal_per_mol": 6.09}
{"conformer": "5", "shape": "O1-C2-N3-C4 171°; C2-N3-C4-C5 163°; O1-C2-C10-C11 -1°; N3 on C4 equatorial", "energy_above_the_lowest_kcal_per_mol": 6.51}

C=C(C)/C=C/C(N)=O

{"conformer": "1", "shape": "C1-C2-C4-C5 180°; C4-C5-C6-N7 -179°; C5-C6-N7-H16 -178°", "energy_above_the_lowest_kcal_per_mol": 0.00}
{"conformer": "2", "shape": "C1-C2-C4-C5 179°; C4-C5-C6-N7 -20°; C5-C6-N7-H16 -24°", "energy_above_the_lowest_kcal_per_mol": 1.23}

17
C=C(C)/C=C/C(N)=O conformer 1, 0.00 kcal/mol
C -1.8095 -1.4316 1.5131
C -1.1846 -0.4241 0.8850
C -1.7023 0.9823 0.9325
C 0.0320 -0.7031 0.1336
C 0.7515 0.2042 -0.5405
C 1.9755 -0.2153 -1.2697
N 2.6282 0.7958 -1.9075
O 2.3791 -1.3636 -1.2969
H -2.7146 -1.2664 2.0803
H -1.4218 -2.4397 1.4674
H -1.9198 1.3505 -0.0708
H -2.6132 1.0377 1.5234
H -0.9642 1.6533 1.3737
H 0.3873 -1.7273 0.1150
H 0.4639 1.2478 -0.5686
H 3.4436 0.5699 -2.4457
H 2.2690 1.7295 -1.9244

17
C=C(C)/C=C/C(N)=O conformer 2, 1.23 kcal/mol
C -2.0652 -0.3040 -1.4489
C -1.3197 -0.3645 -0.3353
C -1.8271 -0.9957 0.9260
C 0.0273 0.1977 -0.3478
C 0.8605 0.2084 0.7036
C 2.2101 0.8223 0.7096
N 2.8012 1.0327 -0.5072
O 2.7432 1.1552 1.7524
H -3.0658 -0.7110 -1.4784
H -1.6848 0.1556 -2.3508
H -2.8392 -1.3674 0.7876
H -1.8322 -0.2773 1.7463
H -1.1909 -1.8282 1.2278
H 0.3376 0.6537 -1.2819
H 0.5616 -0.1867 1.6642
H 2.5249 0.4749 -1.2929
H 3.7588 1.3344 -0.4742

C=C(C)/C=C\C(N)=O

{"conformer": "1", "shape": "C1-C2-C4-C5 -175°; C4-C5-C6-N7 -133°; C5-C6-N7-H16 176°", "energy_above_the_lowest_kcal_per_mol": 0.00}
{"conformer": "2", "shape": "C1-C2-C4-C5 64°; C4-C5-C6-N7 10°; C5-C6-N7-H16 -18°", "energy_above_the_lowest_kcal_per_mol": 0.30}
{"conformer": "3", "shape": "C1-C2-C4-C5 96°; C4-C5-C6-N7 -165°; C5-C6-N7-H16 15°", "energy_above_the_lowest_kcal_per_mol": 1.75}

17
C=C(C)/C=C\C(N)=O conformer 1, 0.00 kcal/mol
C -0.5130 0.9721 -2.4708
C -0.3949 0.5109 -1.2149
C -1.4686 0.7565 -0.1981
C 0.8424 -0.1932 -0.8740
C 1.2037 -0.8285 0.2524
C 0.3703 -1.1073 1.4573
N 0.9823 -0.7920 2.6361
O -0.7226 -1.6395 1.4210
H 0.2663 0.8093 -3.2027
H -1.3920 1.5148 -2.7885
H -1.9509 -0.1714 0.0984
H -2.2122 1.4399 -0.6023
H -1.0508 1.1992 0.7072
H 1.5935 -0.1568 -1.6554
H 2.2134 -1.2184 0.3071
H 0.4471 -0.9017 3.4783
H 1.7859 -0.1938 2.6488

17
C=C(C)/C=C\C(N)=O conformer 2, 0.30 kcal/mol
C -1.5574 -0.5100 -0.7131
C -0.6626 -0.7791 0.2438
C -1.0553 -1.0145 1.6738
C 0.7733 -0.9580 -0.0558
C 1.6688 -0.0859 -0.5380
C 1.5363 1.3583 -0.8865
N 0.4027 2.0184 -0.5307
O 2.4705 1.9248 -1.4288
H -1.2547 -0.3799 -1.7427
H -2.6111 -0.4341 -0.4811
H -0.7266 -2.0026 1.9992
H -2.1332 -0.9471 1.8021
H -0.5745 -0.2869 2.3284
H 1.1509 -1.9493 0.1793
H 2.6804 -0.4298 -0.7043
H -0.4286 1.5115 -0.2891
H 0.3213 2.9642 -0.8568

17
C=C(C)/C=C\C(N)=O conformer 3, 1.75 kcal/mol
C 2.0047 0.3178 -0.9760
C 1.1929 -0.4947 -0.2987
C 0.8528 -1.8824 -0.7538
C 0.6209 -0.0717 1.0039
C -0.5829 0.4694 1.2177
C -1.5761 0.7321 0.1429
N -2.5873 1.5720 0.5147
O -1.5317 0.2256 -0.9619
H 2.2277 1.3155 -0.6247
H 2.4456 0.0033 -1.9117
H -0.2165 -1.9472 -0.9491
H 1.3959 -2.1330 -1.6627
H 1.1012 -2.6159 0.0151
H 1.2525 -0.2304 1.8724
H -0.8638 0.7434 2.2274
H -2.5156 2.1229 1.3483
H -3.2201 1.8733 -0.2038